Tautomers (calculated, isolated molecules, 298.15 K, ±0.3 to 1 kcal/mol)

tautomer A: tautomer B | ΔH (A to B) (kcal/mol) | ΔG (A to B) (kcal/mol)
- C=C(C)CC(=O)Br: C=C(C)C=C(O)Br | 18.7 | 18.6
- Cc1ccc(-c2cccc(S)c2)cc1: Cc1ccc(C2=CC=CC(=S)C2)cc1 | 23.8 | 24.1
- CC(=O)OCC(=O)NCB(O)O: CC(=O)OCC(O)=NCB(O)O | 15.7 | 14.5
- CC(=O)OCC(=O)NCB(O)O: CC(=O)OC=C(O)NCB(O)O | 27.9 | 26.6
- CC(=O)OCC(=O)NCB(O)O: C=C(O)OCC(=O)NCB(O)O | 26.2 | 26.7
- CC(=O)OCC(=O)NCB(O)O: C=C(O)OC=C(O)NCB(O)O | 52.1 | 52.3
- NCC1CC(C(F)(F)F)C(=O)O1: NCC1CC(C(F)(F)F)=C(O)O1 | 20.6 | 20.4
- N=C(CS)C1CC1: NC(=CS)C1CC1 | 1.0 | 0.8
- N=C(CS)C1CC1: NC(C=S)C1CC1 | 10.5 | 10.6
- N=C(CS)C1CC1: NC(CS)=C1CC1 | 13.2 | 12.8
- CC(=O)NC1CC(C(C)=O)OC1=O: C=C(O)C1CC(N=C(C)O)C(=O)O1 | 20.8 | 21.9
- CC(=O)NC1CC(C(C)=O)OC1=O: CC(=O)C1CC(N=C(C)O)C(=O)O1 | 11.1 | 11.6
- CC(=O)NC1CC(C(C)=O)OC1=O: CC(O)=NC1CC(=C(C)O)OC1=O | 20.2 | 20.2
- CC(=O)NC1CC(C(C)=O)OC1=O: C=C(O)NC1CC(C(=C)O)OC1=O | 35.3 | 35.9
- O=C(Nc1ncc(OC2CCNC2)[nH]1)C1CCOCC1B(O)O: O=C(N=c1[nH]cc(OC2CCNC2)[nH]1)C1CCOCC1B(O)O | 3.5 | 3.2
- O=C(Nc1ncc(OC2CCNC2)[nH]1)C1CCOCC1B(O)O: OB(O)C1COCCC1=C(O)N=c1[nH]cc(OC2CCNC2)[nH]1 | 28.9 | 27.7
- O=C(Nc1ncc(OC2CCNC2)[nH]1)C1CCOCC1B(O)O: O=C(Nc1nc(OC2CCNC2)c[nH]1)C1CCOCC1B(O)O | -0.8 | -0.9
- O=C(Nc1ncc(OC2CCNC2)[nH]1)C1CCOCC1B(O)O: OB(O)C1COCCC1C(O)=Nc1nc(OC2CCNC2)c[nH]1 | 2.6 | 2.4
- CC(=O)C(C)CN(C)C: C=C(O)C(C)CN(C)C | 12.3 | 12.8
- CC(=O)C(C)CN(C)C: CC(O)=C(C)CN(C)C | 5.8 | 6.2